Calculated positions (pm) and forces (nN, ±0.014), distorted molecules. Atoms in the order of the SMILES, hydrogens last

O=C(CC1CCC1)SCC(F)(F)F:

Energy above the relaxed shape: 1286 zJ

Positions:
O1 111.9 191.4 29.6
C2 -0.9 141.1 18.0
C3 -54.8 64.8 123.6
C4 -4.6 -40.7 162.7
C5 -55.6 -162.0 264.9
C6 -33.5 -269.5 161.6
C7 -15.0 -164.3 57.0
S8 -94.2 145.2 -133.2
C9 16.4 209.7 -268.3
C10 100.9 108.8 -330.8
F11 18.7 20.3 -412.8
F12 163.1 155.9 -408.3
F13 154.1 12.1 -254.5
H14 -37.7 149.2 221.0
H15 -153.8 67.6 124.2
H16 100.1 -29.6 180.3
H17 -156.1 -113.6 254.8
H18 -41.7 -136.0 363.8
H19 65.5 -310.5 198.3
H20 -122.4 -339.4 151.2
H21 -117.5 -150.8 16.0
H22 71.7 -183.7 -30.1
H23 -21.4 296.2 -322.1
H24 109.0 255.3 -205.7

Forces:
O1 -2.870 -0.925 -1.174
C2 7.618 3.622 -4.108
C3 -7.897 22.982 3.580
C4 14.552 -26.932 4.377
C5 -5.995 8.564 -4.412
C6 1.908 -1.613 3.804
C7 1.184 0.767 -4.166
S8 -0.755 0.127 -1.582
C9 3.245 2.208 9.701
C10 -21.184 -16.642 12.233
F11 -1.575 0.267 0.709
F12 21.269 12.919 -19.519
F13 1.736 2.168 1.513
H14 -0.772 -2.595 -3.602
H15 -7.743 -0.283 -0.994
H16 1.625 0.021 0.324
H17 -0.941 -2.486 0.427
H18 2.230 -1.468 3.692
H19 -1.919 -0.973 -1.720
H20 2.694 0.701 0.140
H21 1.307 -0.027 -1.031
H22 -4.020 1.208 3.581
H23 -0.370 -1.220 -0.788
H24 -3.327 -0.395 -0.984

Bond to hydrogen, length, relaxed length, force on H away from its neighbour:
C3–H14 130.0 109.0 -4.485
C3–H15 99.0 109.2 7.726
C4–H16 106.7 109.0 1.649
C5–H17 112.0 109.1 -0.268
C5–H18 103.2 108.6 3.469
C6–H19 113.3 108.8 -1.882
C6–H20 113.6 108.7 -2.553
C7–H21 111.2 109.1 -0.828
C7–H22 124.4 108.6 -5.497
C9–H23 108.7 108.6 -0.452
C9–H24 120.7 108.8 -3.212

C#C/C=C/S[C@H](C=C)c1cccs1:

Energy above the relaxed shape: 890 zJ

Positions:
C1 320.6 -292.6 -354.4
C2 231.1 -248.3 -299.5
C3 99.9 -216.7 -280.6
C4 101.8 -154.1 -143.8
S5 -65.2 -115.4 -60.2
C6 -19.3 37.8 26.9
C7 85.2 15.2 119.7
C8 217.1 57.7 118.9
C9 -142.0 77.0 97.5
C10 -200.6 200.6 63.2
C11 -306.6 210.8 138.8
C12 -348.7 126.0 244.2
S13 -232.7 -4.3 216.8
H14 435.1 -307.3 -400.7
H15 1.7 -239.5 -306.1
H16 172.6 -110.3 -74.2
H17 14.9 124.8 -53.9
H18 68.7 -62.3 212.4
H19 290.7 40.9 193.3
H20 249.6 119.3 31.8
H21 -161.6 292.2 3.6
H22 -377.3 309.2 117.8
H23 -425.6 100.7 299.6

Forces:
C1 20.324 -5.787 -9.062
C2 -10.554 2.554 1.366
C3 1.101 6.524 14.337
C4 -6.866 -0.724 -4.006
S5 2.887 -1.307 -2.342
C6 0.243 1.995 -4.258
C7 7.821 -3.801 7.558
C8 -4.149 1.112 -3.808
C9 -0.810 3.446 -1.978
C10 6.087 -1.049 -2.053
C11 -14.442 9.283 5.590
C12 10.803 -0.157 -9.262
S13 0.703 -0.672 0.910
H14 -6.547 0.402 2.603
H15 -1.562 -1.376 -2.415
H16 1.479 -0.828 -1.212
H17 -1.713 -3.457 3.253
H18 -0.443 3.203 -3.764
H19 0.252 -0.745 1.006
H20 -0.300 -0.506 1.251
H21 -0.870 -3.764 1.236
H22 2.694 -3.765 1.235
H23 -6.137 -0.579 3.815

Bond to hydrogen, length, relaxed length, force on H away from its neighbour:
C1–H14 124.4 106.1 -7.043
C3–H15 104.0 108.3 2.369
C4–H16 108.5 108.3 -0.147
C6–H17 123.6 109.1 -5.035
C7–H18 121.9 108.4 -4.837
C8–H19 106.0 108.0 0.999
C8–H20 111.5 108.2 -1.344
C10–H21 116.0 108.0 -3.899
C11–H22 123.0 107.9 -4.772
C12–H23 98.1 107.6 7.115

CC(=O)[C@H](O)C(=O)CS:

Energy above the relaxed shape: 1690 zJ

Positions:
C1 -54.7 -57.6 219.1
C2 -93.9 28.0 69.3
O3 -209.8 71.8 77.8
C4 22.8 90.6 0.6
O5 -31.3 190.6 -88.7
C6 105.7 22.9 -45.7
O7 210.3 -39.5 29.0
C8 104.8 -52.2 -184.6
S9 -38.5 -168.3 -177.6
H10 -130.7 -66.7 265.9
H11 48.3 -17.4 244.7
H12 -13.8 -143.9 166.3
H13 77.7 175.3 77.7
H14 -109.0 159.8 -78.8
H15 87.0 20.9 -231.3
H16 177.4 -105.5 -205.0
H17 -143.6 -61.2 -190.2

Forces:
C1 19.135 2.854 -17.688
C2 -4.183 -0.755 12.659
O3 3.995 -0.745 -4.108
C4 -20.138 27.373 14.807
O5 12.811 3.007 -2.326
C6 35.405 -31.561 -9.917
O7 -7.857 6.003 -3.952
C8 -10.385 -4.222 16.103
S9 -2.950 3.938 -0.573
H10 -14.515 -1.338 9.943
H11 -2.964 0.348 1.232
H12 -1.053 -1.632 1.128
H13 -2.217 -4.597 -1.359
H14 -15.890 -2.820 -0.203
H15 -3.979 14.769 -13.597
H16 11.739 -7.255 -2.344
H17 3.042 -3.365 0.195

Bond to hydrogen, length, relaxed length, force on H away from its neighbour:
C1–H10 89.7 108.6 17.618
C1–H11 113.5 108.8 -2.289
C1–H12 109.1 109.1 0.350
C4–H13 127.0 109.6 -4.849
O5–H14 84.2 97.0 15.677
C8–H15 88.6 108.5 20.163
C8–H16 92.3 108.6 13.934
S9–H17 150.6 133.9 -4.533